# Computed acidities of C#Cc1cccc(N)c1 (gas phase, 298.15 K, ±0.5 kcal/mol)

| ion formed | atom | deprotonation enthalpy (kcal/mol) |
| --- | --- | --- |
| C#Cc1cccc([NH-])c1 | N | 362.1 |
| [C-]#Cc1cccc(N)c1 | C | 372.3 |